## Computed geometry (gas phase, Å, at the energy minimum)

### Oc1cc(Cl)[nH]n1, C3H3ClN2O

10
Oc1cc(Cl)[nH]n1
C 0.35 -0.02 -1.19
H -0.23 2.01 -0.57
H 0.66 -2.08 -0.83
N -0.03 -1.01 0.78
C -0.09 0.97 -0.35
N 0.38 -1.18 -0.50
O -0.75 0.84 1.99
Cl 0.82 0.03 -2.83
H -0.80 0.14 2.65
C -0.31 0.28 0.86

Rotational constants (GHz): 7.650, 1.317, 1.124

### CS(=O)(=O)c1cc(S)cc([N+](=O)[O-])n1, C6H6N2O4S2

20
CS(=O)(=O)c1cc(S)cc([N+](=O)[O-])n1
C 0.76 -1.32 -0.35
C 1.42 2.54 -1.04
N -2.42 0.60 1.56
S 0.42 -3.74 0.81
O 0.49 1.05 -2.95
H 1.95 3.15 -1.76
H 1.99 2.46 -0.11
O -3.14 -0.09 2.26
C -0.01 -2.07 0.54
H -1.73 -1.94 1.88
S 1.31 0.95 -1.78
H -0.57 -4.00 1.67
N -0.61 0.63 0.02
O 2.61 0.36 -1.86
O -2.53 1.80 1.38
C -1.30 -0.10 0.87
H 1.62 -1.74 -0.86
C -1.09 -1.44 1.17
C 0.40 -0.00 -0.57
H 0.42 2.91 -0.86

Rotational constants (GHz): 0.635, 0.441, 0.275

### CC(C)(C)N1C[C@H]2[C@H](OC[C@H]2O)[C@@H]1C(=O)O, C11H19NO4

35
CC(C)(C)N1C[C@H]2[C@H](OC[C@H]2O)[C@@H]1C(=O)O
H 2.37 -0.75 -1.28
C 0.54 -0.96 -0.11
H -1.98 1.63 1.52
C 1.02 0.97 -1.54
C 0.30 -0.20 -3.46
H -1.45 -0.85 3.30
H -0.73 -3.80 -0.79
H -0.67 -1.86 2.09
C 0.59 1.42 -0.16
H 1.89 1.51 -1.89
C -0.07 1.02 -2.63
C -1.11 1.56 2.17
H -2.11 -0.92 1.66
H -0.50 2.45 2.03
H -0.11 2.25 -0.21
O -1.39 0.99 -2.14
H 1.61 1.11 2.46
H -1.51 0.22 -1.56
O -1.62 -1.71 -0.91
C -1.19 -0.91 2.24
H -0.56 -0.63 -3.97
H 1.46 1.75 0.42
H 1.07 0.06 -4.20
H 1.52 -0.66 2.55
N -0.07 0.25 0.41
H -1.44 1.55 3.21
H 0.71 0.33 3.76
H 0.00 1.93 -3.21
C 0.96 0.27 2.70
C -0.33 0.29 1.86
O -0.04 -3.23 -0.43
H 1.23 -1.44 0.58
C 1.31 -0.52 -1.39
O 0.82 -1.17 -2.56
C -0.51 -1.97 -0.52

Rotational constants (GHz): 0.803, 0.500, 0.405

### CN[C@H]1S[C@H](Cl)[C@H](C(F)F)[C@H]1C, C7H12ClF2NS

24
CN[C@H]1S[C@H](Cl)[C@H](C(F)F)[C@H]1C
S 1.71 -1.38 0.10
C -0.99 1.61 -0.70
H -2.27 -1.33 -1.83
C -0.90 -0.92 -0.18
H -1.32 1.82 0.31
F -2.67 -2.45 -0.24
H 3.05 1.88 1.13
H -0.01 0.07 -1.83
C 1.15 0.40 -0.08
H 0.48 0.66 1.80
H 1.88 0.89 -0.73
H -1.87 1.57 -1.34
H 2.30 1.80 2.72
H -1.05 -0.77 0.90
H -0.12 -2.91 0.32
Cl 0.08 -2.74 -2.00
H -0.36 2.44 -1.03
C -0.21 0.31 -0.78
H 2.92 0.32 1.97
F -3.16 -0.33 -0.36
C 2.41 1.28 1.78
N 1.11 1.12 1.15
C 0.11 -2.06 -0.32
C -2.25 -1.26 -0.75

Rotational constants (GHz): 0.920, 0.565, 0.412

### CN[C@H]1S[C@@H](Cl)[C@H](C(F)F)[C@@H]1C, C7H12ClF2NS

24
CN[C@H]1S[C@@H](Cl)[C@H](C(F)F)[C@@H]1C
H 1.80 -1.44 -1.16
C -0.59 0.61 0.19
Cl 0.83 -0.14 -3.27
F 0.29 -3.52 -0.83
N -0.58 2.02 0.42
H 1.53 0.91 1.91
H -1.82 3.64 0.86
H -0.52 -1.85 -2.41
C -1.90 2.58 0.66
H -2.34 2.10 1.54
C 1.51 -0.07 1.42
F -0.80 -2.31 0.62
H 1.39 0.79 -0.54
C 0.83 0.06 0.06
H 0.96 -0.75 2.07
C -0.13 -0.94 -1.96
H -2.59 2.43 -0.19
S -1.48 0.08 -1.37
H 1.13 -2.71 0.77
H -0.14 2.49 -0.36
C 0.80 -1.22 -0.77
H 2.53 -0.43 1.32
H -1.12 0.13 1.01
C 0.40 -2.45 0.01

Rotational constants (GHz): 0.811, 0.609, 0.468

### CC(C)(C)c1cccc(C(=O)NCCO)c1, C13H19NO2

35
CC(C)(C)c1cccc(C(=O)NCCO)c1
H 4.01 -1.88 0.22
C -2.01 -0.90 0.29
H -0.54 3.90 1.43
C -1.70 -2.15 -0.21
C -1.00 0.05 0.45
N -2.49 1.92 0.82
C 2.26 -3.25 -1.33
C -1.24 1.42 0.98
H 2.67 -2.41 1.24
C -0.39 -2.47 -0.56
H -2.17 4.24 -0.36
H -0.18 -3.45 -0.95
H 2.90 -0.69 0.90
H 3.59 -1.04 -2.11
H 1.68 -3.40 -2.23
H -3.13 1.39 0.26
C 0.64 -1.54 -0.40
C -2.91 3.20 1.36
C -2.25 4.42 0.72
O -1.01 4.74 1.29
H -3.99 3.25 1.22
H -3.03 -0.68 0.58
O -0.35 2.06 1.53
H -2.71 3.22 2.44
H 1.94 -0.92 -2.74
C 2.55 -0.84 -1.84
H 2.49 0.19 -1.48
C 0.31 -0.28 0.11
H 1.07 0.47 0.27
H 3.31 -3.41 -1.58
H -2.90 5.28 0.87
H 1.97 -4.01 -0.60
C 2.97 -1.70 0.48
H -2.48 -2.90 -0.33
C 2.09 -1.84 -0.77

Rotational constants (GHz): 1.057, 0.251, 0.217